Computed bond lengths and angles of CC(=O)N[C@@H](N)c1ncncc1CSc1cc[nH]c1 (gas phase, atoms numbered as in the SMILES, hydrogens last):

bond,length (Å)
C1-C2,1.509
C2=O3,1.224
C2-N4,1.352
N4-C5,1.449
C5-N6,1.453
C5-C7,1.517
C7:N8,1.338
N8:C9,1.331
C9:N10,1.329
N10:C11,1.333
C11:C12,1.392
C12-C13,1.496
C13-S14,1.828
S14-C15,1.747
C15:C16,1.426
C16:C17,1.370
C17:N18,1.371
N18:C19,1.365
C12:C7,1.397
C19:C15,1.379

angle,value (degrees)
C1-C2-O3,121.9
C1-C2-N4,116.0
O3-C2-N4,122.1
C2-N4-C5,120.6
N4-C5-N6,115.0
N4-C5-C7,108.7
N6-C5-C7,109.2
C5-C7-N8,116.6
C5-C7-C12,122.1
N8-C7-C12,121.2
C7-N8-C9,117.5
N8-C9-N10,126.6
C9-N10-C11,115.2
N10-C11-C12,123.9